Conformers, computed (isolated molecules, atoms numbered as in the SMILES, hydrogens last, ±0.1 kcal/mol)

CCc1oc(O[C@@H](F)/C=N\O)c(OC)c1CC(=O)N1CCCC1

conformer	shape	energy above the lowest (kcal/mol)
1	C1-C2-C3-O4 65°; O4-C5-O6-C7 73°; C5-O6-C7-F8 76°; O6-C7-C9-N10 102°; C9-N10-O11-H31 179°	0.00
2	C1-C2-C3-O4 111°; O4-C5-O6-C7 73°; C5-O6-C7-F8 76°; O6-C7-C9-N10 155°; C9-N10-O11-H31 -178°	0.42
3	C1-C2-C3-O4 63°; O4-C5-O6-C7 163°; C5-O6-C7-F8 83°; O6-C7-C9-N10 150°; C9-N10-O11-H31 -179°	1.16
4	C1-C2-C3-O4 68°; O4-C5-O6-C7 169°; C5-O6-C7-F8 82°; O6-C7-C9-N10 87°; C9-N10-O11-H31 178°	1.58
5	C1-C2-C3-O4 68°; O4-C5-O6-C7 87°; C5-O6-C7-F8 77°; O6-C7-C9-N10 150°; C9-N10-O11-H31 -179°	2.07

COc1ccc(C/C(O)=C\SC)cc1

conformer	shape	energy above the lowest (kcal/mol)
1	C1-O2-C3-C4 1°; C5-C6-C7-C8 113°; C6-C7-C8-O9 89°; C7-C8-O9-H22 -176°; C8-C10-S11-C12 99°	0.00
2	C1-O2-C3-C4 -1°; C5-C6-C7-C8 -106°; C6-C7-C8-O9 50°; C7-C8-O9-H22 -20°; C8-C10-S11-C12 123°	0.04
3	C1-O2-C3-C4 180°; C5-C6-C7-C8 108°; C6-C7-C8-O9 87°; C7-C8-O9-H22 -176°; C8-C10-S11-C12 101°	0.06
4	C1-O2-C3-C4 -1°; C5-C6-C7-C8 62°; C6-C7-C8-O9 48°; C7-C8-O9-H22 -19°; C8-C10-S11-C12 124°	0.28
5	C1-O2-C3-C4 -179°; C5-C6-C7-C8 111°; C6-C7-C8-O9 -51°; C7-C8-O9-H22 19°; C8-C10-S11-C12 107°	0.49

O=C(/C=C/Oc1ccccc1)OCC(F)(F)F

conformer	shape	energy above the lowest (kcal/mol)
1	O1-C2-C3-C4 1°; C3-C4-O5-C6 0°; C4-O5-C6-C7 89°; O1-C2-O12-C13 0°; C2-O12-C13-C14 180°	0.00
2	O1-C2-C3-C4 -1°; C3-C4-O5-C6 165°; C4-O5-C6-C7 -36°; O1-C2-O12-C13 0°; C2-O12-C13-C14 175°	0.16
3	O1-C2-C3-C4 1°; C3-C4-O5-C6 0°; C4-O5-C6-C7 -90°; O1-C2-O12-C13 -3°; C2-O12-C13-C14 -103°	0.21
4	O1-C2-C3-C4 179°; C3-C4-O5-C6 -166°; C4-O5-C6-C7 -146°; O1-C2-O12-C13 0°; C2-O12-C13-C14 -180°	0.46

O=C(/C=C\Oc1ccccc1)OCC(F)(F)F

conformer	shape	energy above the lowest (kcal/mol)
1	O1-C2-C3-C4 1°; C3-C4-O5-C6 -167°; C4-O5-C6-C7 40°; O1-C2-O12-C13 0°; C2-O12-C13-C14 -173°	0.00
2	O1-C2-C3-C4 -178°; C3-C4-O5-C6 -165°; C4-O5-C6-C7 -145°; O1-C2-O12-C13 -1°; C2-O12-C13-C14 -175°	0.11
3	O1-C2-C3-C4 -1°; C3-C4-O5-C6 -168°; C4-O5-C6-C7 -144°; O1-C2-O12-C13 3°; C2-O12-C13-C14 105°	0.18
4	O1-C2-C3-C4 -3°; C3-C4-O5-C6 -166°; C4-O5-C6-C7 -145°; O1-C2-O12-C13 -2°; C2-O12-C13-C14 -107°	0.21
5	O1-C2-C3-C4 -180°; C3-C4-O5-C6 165°; C4-O5-C6-C7 142°; O1-C2-O12-C13 3°; C2-O12-C13-C14 104°	0.62

C[C@@H]1C[C@@H]2CSCO[C@]2(OC(F)(F)F)C1

conformer	shape	energy above the lowest (kcal/mol)
1	O8-C9-O10-C11 -52°; C9-O10-C11-F12 -39°; C3 on C4 axial; O10 on C9 axial; C15 on C9 equatorial	0.00
2	O8-C9-O10-C11 -68°; C9-O10-C11-F12 55°; C3 on C4 axial; O10 on C9 axial; C15 on C9 equatorial	0.15
3	O8-C9-O10-C11 165°; C9-O10-C11-F12 44°; C3 on C4 axial; O10 on C9 axial; C15 on C9 equatorial	1.88
4	O8-C9-O10-C11 -42°; C9-O10-C11-F12 79°	2.80
5	O8-C9-O10-C11 57°; C9-O10-C11-F12 49°	4.86

C[C@@H]1C[C@H]2CSCO[C@@]2(OC(F)(F)F)C1

conformer	shape	energy above the lowest (kcal/mol)
1	O8-C9-O10-C11 74°; C9-O10-C11-F12 -170°; C3 on C4 axial; O10 on C9 axial; C15 on C9 equatorial	0.00
2	O8-C9-O10-C11 139°; C9-O10-C11-F12 -64°; C3 on C4 axial; O10 on C9 axial; C15 on C9 equatorial	1.83
3	O8-C9-O10-C11 -163°; C9-O10-C11-F12 -167°; C3 on C4 axial; O10 on C9 axial; C15 on C9 equatorial	2.20
4	O8-C9-O10-C11 75°; C9-O10-C11-F12 -162°	3.67
5	O8-C9-O10-C11 -55°; C9-O10-C11-F12 71°	4.60